Computed acidities (isolated molecules, 298.15 K, machine-learned potential, ±0.6 kcal/mol)

**COC(Cc1ccc(N)cc1)(OC)C(F)(F)F**

ion formed: atom | deprotonation enthalpy (kcal/mol)
COC(Cc1ccc([NH-])cc1)(OC)C(F)(F)F: N | 361.8

**COC(Cc1ccc(N)cc1)OC**

COC(Cc1ccc([NH-])cc1)OC: N | 364.7